# Proton affinities, computed (gas phase, 298.15 K, from a machine-learned potential, ±0.03 eV)

## O=C(CS)Nc1cccc(O)c1

ion formed: atom | proton affinity (eV)
Oc1cccc(NC(=[OH+])CS)c1: O | 9.165
O=C(CS)Nc1cccc([OH2+])c1: O | 7.873

## C=CC1CC(F)CC1C(=O)Oc1nc2ncc(C(F)F)cc2o1

C=CC1CC(F)CC1C(=O)Oc1nc2[nH+]cc(C(F)F)cc2o1: N | 9.548
C=CC1CC(F)CC1C(=O)Oc1[nH+]c2ncc(C(F)F)cc2o1: N | 9.474

## COc1ccc(CC[Si](C)(C)C)cc1

C[OH+]c1ccc(CC[Si](C)(C)C)cc1: O | 8.274